Bonds broken and formed (computed, isolated molecules, 298.15 K, bond dissociation enthalpies in kJ/mol, machine-learned potential, ±2 kJ/mol)

OCc1ccc2cc(S)oc2c1 + bromine (BrBr) -> Sc1cc2ccc(Br)cc2o1 + OCBr: ΔH -21.5 kJ/mol
  broken: C-C in OCc1ccc2cc(S)oc2c1 416.3, Br-Br in bromine (BrBr) 192.5
  formed: C-Br in Sc1cc2ccc(Br)cc2o1 342.8, C-Br in OCBr 287.5

Oc1cc2ccc(Cl)cc2o1 + hydrogen chloride (Cl) -> Oc1cc2cc(Cl)c(Cl)cc2o1 + hydrogen ([H][H]): ΔH 73.2 kJ/mol
  broken: C-H in Oc1cc2ccc(Cl)cc2o1 480.2, Cl-H in hydrogen chloride (Cl) 431.1
  formed: C-Cl in Oc1cc2cc(Cl)c(Cl)cc2o1 402.7, H-H in hydrogen ([H][H]) 435.4